Computed bonds broken and formed (isolated molecules, 298.15 K, bond dissociation enthalpies in kcal/mol, machine-learned potential, ±0.5 kcal/mol)

CC(=NO)[N+](=O)[O-] + S → CS + O=[N+]([O-])C=NO
Broken: C-C in CC(=NO)[N+](=O)[O-] 106.1, S-H in S 90.9
Formed: C-S in CS 74.4, C-H in O=[N+]([O-])C=NO 111.1
ΔH = 197.0 - 185.5 = 11.5 kcal/mol